Molecules relaxed and distorted, computed positions (nm). Atoms in the order of the SMILES, hydrogens last

**CC(=N)OCO**

Relaxed:
13
positions
C -0.0405 -0.1843 0.0502
C 0.0122 -0.0486 0.0156
N 0.1290 -0.0023 0.0357
O -0.0825 0.0266 -0.0429
C -0.0379 0.1555 -0.0876
O -0.0036 0.2392 0.0165
H -0.0751 -0.2344 -0.0399
H -0.1257 -0.1740 0.1172
H 0.0362 -0.2443 0.0982
H 0.1878 -0.0726 0.0788
H 0.0455 0.1389 -0.1559
H -0.1235 0.1980 -0.1386
H 0.0779 0.2023 0.0527

383.6 kJ/mol higher:
13
positions
C -0.0375 -0.1827 0.0510
C 0.0024 -0.0514 0.0150
N 0.1180 -0.0058 0.0255
O -0.0707 0.0077 -0.0368
C -0.0387 0.1599 -0.0959
O -0.0008 0.2383 0.0062
H -0.0634 -0.2382 -0.0452
H -0.1167 -0.1739 0.1197
H 0.0410 -0.2463 0.0949
H 0.1962 -0.0722 0.0621
H 0.0517 0.1456 -0.1582
H -0.1223 0.1922 -0.1408
H 0.0865 0.2004 0.0467

**C/C=C\C(=O)CB(O)O**

89.7 kJ/mol higher:
18
positions
C 0.2088 0.0227 -0.2226
C 0.1791 -0.0893 -0.1414
C 0.0924 -0.1047 -0.0352
C 0.0065 0.0057 0.0202
O -0.0051 0.1074 -0.0447
C -0.0660 -0.0299 0.1371
B -0.2016 0.0469 0.1582
O -0.2356 0.1547 0.0826
O -0.2920 -0.0002 0.2515
H 0.2114 0.1138 -0.1620
H 0.2921 0.0112 -0.2901
H 0.1125 0.0420 -0.2890
H 0.2361 -0.1812 -0.1630
H 0.0879 -0.2063 0.0136
H -0.0009 0.0185 0.2206
H -0.0643 -0.1284 0.1690
H -0.1606 0.1692 0.0281
H -0.3677 0.0483 0.2558

Relaxed:
18
positions
C 0.1996 0.0256 -0.2246
C 0.1764 -0.0960 -0.1409
C 0.0932 -0.1080 -0.0361
C 0.0076 0.0002 0.0161
O -0.0045 0.1070 -0.0431
C -0.0636 -0.0244 0.1466
B -0.2046 0.0470 0.1602
O -0.2382 0.1554 0.0866
O -0.2918 -0.0031 0.2520
H 0.2079 0.1150 -0.1635
H 0.2892 0.0138 -0.2850
H 0.1150 0.0422 -0.2915
H 0.2330 -0.1846 -0.1675
H 0.0884 -0.2026 0.0161
H 0.0006 0.0186 0.2246
H -0.0696 -0.1308 0.1691
H -0.1657 0.1763 0.0258
H -0.3727 0.0484 0.2549